# Calculated conformers (isolated molecules, atoms numbered as in the SMILES, hydrogens last, ±0.1 kcal/mol)

## O/N=C/N1C[C@@H]2CCCS[C@H]2[C@H]1NC[C@@H]1CCC[C@]1(F)Cl

| conformer | shape | relative energy (kcal/mol) |
| --- | --- | --- |
| 1 | H22-O1-N2-C3 -180°; N2-C3-N4-C5 -14°; C11-C12-N13-C14 176°; C12-N13-C14-C15 116°; N13-C14-C15-C16 51°; C5 on C6 equatorial; C12 on C11 equatorial | 0.00 |
| 2 | H22-O1-N2-C3 -178°; N2-C3-N4-C5 158°; C11-C12-N13-C14 176°; C12-N13-C14-C15 176°; N13-C14-C15-C16 -65°; C5 on C6 equatorial; C12 on C11 equatorial | 0.25 |
| 3 | H22-O1-N2-C3 180°; N2-C3-N4-C5 -12°; C11-C12-N13-C14 -96°; C12-N13-C14-C15 172°; N13-C14-C15-C16 -67°; C5 on C6 equatorial; C12 on C11 equatorial | 0.50 |
| 4 | H22-O1-N2-C3 180°; N2-C3-N4-C5 -7°; C11-C12-N13-C14 56°; C12-N13-C14-C15 173°; N13-C14-C15-C16 -163°; C5 on C6 equatorial; C12 on C11 equatorial | 0.84 |
| 5 | H22-O1-N2-C3 179°; N2-C3-N4-C5 -1°; C11-C12-N13-C14 -88°; C12-N13-C14-C15 -178°; N13-C14-C15-C16 177°; C5 on C6 equatorial; C12 on C11 equatorial | 1.47 |

## O/N=C/N1C[C@@H]2CCCS[C@H]2[C@H]1NC[C@H]1CCC[C@@]1(F)Cl

| conformer | shape | relative energy (kcal/mol) |
| --- | --- | --- |
| 1 | H22-O1-N2-C3 -179°; N2-C3-N4-C5 -13°; C11-C12-N13-C14 -178°; C12-N13-C14-C15 179°; N13-C14-C15-C16 160°; C5 on C6 equatorial; C12 on C11 equatorial | 0.00 |
| 2 | H22-O1-N2-C3 178°; N2-C3-N4-C5 174°; C11-C12-N13-C14 -172°; C12-N13-C14-C15 -87°; N13-C14-C15-C16 -175°; C5 on C6 equatorial; C12 on C11 equatorial | 0.77 |
| 3 | H22-O1-N2-C3 180°; N2-C3-N4-C5 -12°; C11-C12-N13-C14 -177°; C12-N13-C14-C15 177°; N13-C14-C15-C16 174° | 2.71 |
| 4 | H22-O1-N2-C3 179°; N2-C3-N4-C5 -12°; C11-C12-N13-C14 -175°; C12-N13-C14-C15 179°; N13-C14-C15-C16 66° | 3.24 |
| 5 | H22-O1-N2-C3 178°; N2-C3-N4-C5 -13°; C11-C12-N13-C14 -176°; C12-N13-C14-C15 -167°; N13-C14-C15-C16 65° | 3.52 |